Proton affinities (calculated, gas phase, 298.15 K, ±0.02 eV):

**CSc1ccc(F)c(CO)c1**

ion formed	atom	proton affinity (eV)
C[SH+]c1ccc(F)c(CO)c1	S	8.803
CSc1ccc(F)c(C[OH2+])c1	O	8.337

**CSc1ccc(N(C)C)c(Cc2ccccc2)c1**

ion formed	atom	proton affinity (eV)
CSc1ccc([NH+](C)C)c(Cc2ccccc2)c1	N	10.243
C[SH+]c1ccc(N(C)C)c(Cc2ccccc2)c1	S	9.102

**CSc1ccc(N)cc1C**

ion formed	atom	proton affinity (eV)
CSc1ccc([NH3+])cc1C	N	9.131
C[SH+]c1ccc(N)cc1C	S	9.105